Bond dissociation enthalpies of CC(C)CNC(=O)c1cccc(C(C)C)c1 (calculated, gas phase, 298.15 K, ±3 kJ/mol):

| bond | radicals formed | bond dissociation enthalpy (kJ/mol) |
| --- | --- | --- |
| C-C | [CH3] + C[CH]CNC(=O)c1cccc(C(C)C)c1 | 374 |
| C-C | C[CH]C + [CH2]NC(=O)c1cccc(C(C)C)c1 | 343 |
| C-N | [CH2]C(C)C + CC(C)c1cccc(C([NH])=O)c1 | 399 |
| C-N | CC(C)C[NH] + CC(C)c1cccc([C]=O)c1 | 403 |
| C-C | CC(C)CN[C]=O + CC(C)c1c[c]ccc1 | 424 |
| C-C | CC(C)CNC(=O)c1c[c]ccc1 + C[CH]C | 423 |
| C-C | C[CH]c1cccc(C(=O)NCC(C)C)c1 + [CH3] | 322 |
| C-H | [CH2]C(C)CNC(=O)c1cccc(C(C)C)c1 + [H] | 427 |
| C-H | C[C](C)CNC(=O)c1cccc(C(C)C)c1 + [H] | 409 |
| C-H | CC(C)[CH]NC(=O)c1cccc(C(C)C)c1 + [H] | 394 |
| N-H | CC(C)C[N]C(=O)c1cccc(C(C)C)c1 + [H] | 444 |
| C-H | CC(C)CNC(=O)c1[c]ccc(C(C)C)c1 + [H] | 464 |
| C-H | CC(C)CNC(=O)c1c[c]cc(C(C)C)c1 + [H] | 471 |
| C-H | CC(C)CNC(=O)c1cc[c]c(C(C)C)c1 + [H] | 470 |
| C-H | C[C](C)c1cccc(C(=O)NCC(C)C)c1 + [H] | 363 |
| C-H | [CH2]C(C)c1cccc(C(=O)NCC(C)C)c1 + [H] | 426 |
| C-H | CC(C)CNC(=O)c1[c]c(C(C)C)ccc1 + [H] | 461 |